Computed molecules in contact (isolated molecules, best geometry found, against the relaxed molecules far apart, from a machine-learned potential, ±0.4 kJ/mol)

pair                                      interaction energy (kJ/mol)  closest contact
O=C(O)CS with N#Cc1ccccc1 (benzonitrile)  -36                          H···N 1.88 Å